Calculated deprotonation enthalpies (isolated molecules, 298.15 K, machine-learned potential, ±0.02 eV)

**CC(CS)CBr**

| ion formed | atom | deprotonation enthalpy (eV) |
| --- | --- | --- |
| CC(C[S-])CBr | S | 15.051 |

**CC(CS)CC(=O)O**

| ion formed | atom | deprotonation enthalpy (eV) |
| --- | --- | --- |
| CC(CS)CC(=O)[O-] | O | 14.664 |
| CC(C[S-])CC(=O)O | S | 15.097 |
| CC([CH-]C(=O)O)CS | C | 15.687 |

**CC(CS)CC(F)(F)F**

| ion formed | atom | deprotonation enthalpy (eV) |
| --- | --- | --- |
| CC(C[S-])CC(F)(F)F | S | 15.021 |

**CC(CS)CN(C)C**

| ion formed | atom | deprotonation enthalpy (eV) |
| --- | --- | --- |
| CC(C[S-])CN(C)C | S | 15.339 |

**CC(CS)CS**

| ion formed | atom | deprotonation enthalpy (eV) |
| --- | --- | --- |
| CC(C[S-])CS | S | 15.002 |